## Computed geometry and vibrations (gas phase, Å, at the energy minimum)

### CC#CC[C@@H](N=O)C(C)(C)C, C9H15NO

Frequencies (harmonic, cm-1): 16, 40, 54, 72, 85, 189, 207, 216, 250, 264, 271, 292, 322, 342, 364, 371, 392, 431, 476, 522, 577, 754, 807, 831, 946, 955, 960, 964, 1005, 1028, 1057, 1058, 1073, 1092, 1173, 1216, 1249, 1259, 1285, 1318, 1338, 1373, 1405, 1405, 1420, 1433, 1473, 1488, 1493, 1493, 1495, 1495, 1513, 1516, 1527, 1589, 2322, 3029, 3031, 3036, 3049, 3050, 3057, 3100, 3104, 3107, 3110, 3114, 3115, 3123, 3124, 3125
Zero-point energy: 139.9 kcal/mol
Entropy at 298.15 K (vibrations below 60 cm^-1 counted as 60): 485.3 J/(mol K)
Rotational constants (GHz): 1.949, 0.584, 0.515

26
CC#CC[C@@H](N=O)C(C)(C)C C9H15NO
H 1.7341 0.0164 -0.4990
H 1.3916 0.6112 1.1175
C 1.8951 -3.9019 1.9542
N -1.0758 -0.0011 1.3297
C 1.4392 -1.4782 0.9420
H -2.6559 0.4224 -1.2786
H 2.1874 -4.6002 1.1722
O -1.7799 -0.9646 1.5132
H -2.5134 2.1673 -1.5161
C -0.1369 1.1289 -2.1729
H -0.5171 2.5843 0.9411
H -2.6906 1.5109 0.1113
C -0.3531 -0.0279 0.0289
H -0.5094 0.2349 -2.6744
H 2.6924 -3.8656 2.6940
H -0.4362 1.9958 -2.7628
H -0.5158 3.3873 -0.6319
H 0.9996 -4.2873 2.4377
C -2.2347 1.3396 -0.8636
C -0.7110 1.2471 -0.7621
H 0.9196 2.5277 -0.0887
C 1.1312 -0.1601 0.3915
C 1.6449 -2.5756 1.3977
H 0.9521 1.0927 -2.1721
C -0.1702 2.5073 -0.0884
H -0.6873 -0.9115 -0.5204

### CP(C)[C@@H]1CC[C@@H]([SiH3])C1=O, C7H15OPSi

Frequencies (harmonic, cm-1): 23, 66, 101, 126, 131, 167, 193, 208, 221, 231, 267, 275, 308, 427, 494, 530, 592, 631, 687, 690, 723, 731, 805, 829, 865, 884, 892, 920, 938, 948, 959, 967, 970, 986, 1005, 1088, 1106, 1120, 1164, 1212, 1226, 1265, 1302, 1315, 1329, 1345, 1350, 1465, 1469, 1475, 1485, 1496, 1507, 1769, 2246, 2250, 2282, 3001, 3022, 3023, 3026, 3029, 3036, 3108, 3110, 3112, 3112, 3126, 3148
Zero-point energy: 127.1 kcal/mol
Entropy at 298.15 K (vibrations below 60 cm^-1 counted as 60): 467.9 J/(mol K)
Rotational constants (GHz): 1.994, 0.562, 0.465

25
CP(C)[C@@H]1CC[C@@H]([SiH3])C1=O C7H15OPSi
Si 0.1430 -2.7878 -2.2940
H 1.1650 0.1992 2.9942
H 1.1102 -0.0267 -2.3420
C -0.1500 1.1237 -1.0173
H -0.2375 3.0665 2.8182
C 0.0945 0.3219 0.2640
H -0.5855 -3.9654 -1.7964
H -0.2419 0.4696 4.0420
H -0.2737 3.2569 1.0681
C 0.0834 0.0794 3.0780
H -1.1807 1.4893 -1.0264
H -0.4215 0.4188 -3.0824
O -0.4994 -1.9996 0.6920
H 1.5669 -2.8710 -1.9110
C -0.5602 -1.1926 -1.5962
C 0.0459 2.5993 1.8751
P -0.8030 0.9737 1.7458
C 0.0421 0.1051 -2.1496
H -1.6457 -1.1998 -1.7474
H 1.1681 0.2703 0.4850
H 1.1323 2.4966 1.8463
H 0.0514 -2.7410 -3.7679
H -0.1654 -0.9776 3.0233
H 0.5095 1.9844 -1.1074
C -0.3480 -1.0932 -0.0939

### C[C@@H]1[C@@H](COC(F)(F)F)C[C@@H]2CC[C@@H](C)[C@]2(NO)C[C@H]1Cl, C14H23ClF3NO2

Frequencies (harmonic, cm-1): 12, 33, 46, 69, 94, 98, 128, 145, 154, 170, 182, 199, 227, 233, 247, 260, 276, 290, 310, 328, 334, 363, 390, 414, 430, 442, 454, 460, 464, 497, 509, 588, 614, 626, 635, 658, 676, 702, 708, 746, 798, 828, 849, 865, 886, 892, 912, 929, 950, 976, 989, 999, 1014, 1036, 1060, 1062, 1072, 1085, 1104, 1111, 1120, 1129, 1138, 1160, 1180, 1188, 1195, 1210, 1224, 1252, 1259, 1266, 1272, 1282, 1285, 1305, 1314, 1318, 1331, 1333, 1335, 1353, 1362, 1374, 1380, 1383, 1393, 1400, 1411, 1416, 1418, 1431, 1445, 1477, 1497, 1500, 1503, 1506, 1510, 1516, 1519, 1524, 1533, 3006, 3018, 3031, 3033, 3034, 3046, 3047, 3056, 3057, 3058, 3070, 3072, 3080, 3089, 3093, 3103, 3108, 3112, 3123, 3134, 3140, 3483, 3775
Zero-point energy: 233.5 kcal/mol
Entropy at 298.15 K (vibrations below 60 cm^-1 counted as 60): 614.8 J/(mol K)
Rotational constants (GHz): 0.435, 0.161, 0.129

44
C[C@@H]1[C@@H](COC(F)(F)F)C[C@@H]2CC[C@@H](C)[C@]2(NO)C[C@H]1Cl C14H23ClF3NO2
O -2.1166 2.7577 1.2533
H 0.3619 -0.5444 4.0893
H 0.6401 -1.7293 1.4129
C -1.7442 -0.0920 0.6209
H 1.3448 1.2038 1.5050
H -1.4454 -1.1162 0.8554
C 0.7300 0.4111 1.0651
H -0.8170 2.8112 3.3622
H -1.4758 -1.2444 -3.3372
C 3.2244 -2.4109 -2.7648
H -0.5331 1.2234 -1.7908
H 0.7697 -1.6813 -3.1866
H -0.4472 0.0433 -3.9744
F 2.6485 -3.1887 -3.6909
C -1.2256 -0.1852 -3.2487
H -0.4017 1.6969 4.6612
H 1.7806 -0.2366 -2.9566
C -0.7287 0.8558 1.2735
N -0.8936 2.2028 0.7417
F 3.8806 -1.4525 -3.4314
H 1.4082 1.1884 -0.8218
H 0.7680 2.0167 3.3946
H 2.2518 -0.2371 -0.2514
C 0.4264 -0.6347 -1.3118
C -1.9876 -0.0338 -0.8853
H -2.6786 2.7569 0.4714
C -0.2970 1.8827 3.5924
C -0.1384 -0.6071 3.1234
H -0.8351 -1.4425 3.1846
H 0.0846 -1.5498 -0.8162
C 0.8684 -0.8193 1.9704
C -0.7968 0.1649 -1.8243
C 1.2624 0.2135 -0.3487
Cl -3.2412 1.2243 -1.2699
H 1.8935 -0.9240 2.3229
H -1.9379 0.6347 3.0683
H -2.4922 -0.9602 -1.1631
H -2.7102 0.0522 1.1054
C -0.8810 0.7098 2.8132
O 2.3477 -1.9188 -1.8868
F 4.1106 -3.1388 -2.1089
C 1.3151 -1.0887 -2.4576
H -2.1066 0.3902 -3.5228
H -0.1856 2.7958 1.1630

### Oc1ccc(F)s1, C4H3FOS

Frequencies (harmonic, cm-1): 167, 186, 307, 332, 412, 494, 505, 535, 694, 717, 731, 766, 835, 1032, 1132, 1221, 1254, 1316, 1416, 1585, 1631, 3216, 3245, 3836
Zero-point energy: 39.4 kcal/mol
Entropy at 298.15 K (vibrations below 60 cm^-1 counted as 60): 333.1 J/(mol K)
Rotational constants (GHz): 5.135, 1.807, 1.337

10
Oc1ccc(F)s1 C4H3FOS
C 0.6964 0.8232 -0.6793
H -1.6877 -0.4186 2.1713
C -0.5961 -0.5852 0.6343
H -0.4148 1.5015 1.1287
C -0.1543 0.6877 0.4694
C 0.8472 -0.3578 -1.3132
S -0.0093 -1.6708 -0.5803
O -1.4056 -1.1223 1.5817
F 1.5646 -0.5977 -2.4082
H 1.1596 1.7399 -1.0044